Bonds broken and formed (calculated, gas phase, 298.15 K, bond dissociation enthalpies in kcal/mol, ±0.5 kcal/mol)

NC(=O)c1cccc(Cl)c1 + [H][H] -> NC(=O)c1ccccc1 + Cl
Broken: C-Cl in NC(=O)c1cccc(Cl)c1 96.7, H-H in [H][H] 104.1
Formed: C-H in NC(=O)c1ccccc1 112.9, Cl-H in Cl 103.0
ΔH = 200.8 - 215.9 = -15.1 kcal/mol

NC(=O)c1cccc([N+](=O)[O-])c1 + N -> N[N+](=O)[O-] + NC(=O)c1ccccc1
Broken: N-C in NC(=O)c1cccc([N+](=O)[O-])c1 73.1, N-H in N 107.2
Formed: N-N in N[N+](=O)[O-] 51.5, C-H in NC(=O)c1ccccc1 112.9
ΔH = 180.3 - 164.4 = 15.9 kcal/mol